Bonds broken and formed (computed, gas phase, 298.15 K, bond dissociation enthalpies in kJ/mol, ±1.9 kJ/mol)

CC(=O)N=CCN + [H][H] (hydrogen) → CC=NC(C)=O + N (ammonia); broken C-N in CC(=O)N=CCN 313.1, H-H in [H][H] (hydrogen) 435.4; formed C-H in CC=NC(C)=O 380.1, N-H in N (ammonia) 448.6; ΔH 748.5 - 828.7 = -80.2 kJ/mol

CC(=O)N=CCO + CCl (chloromethane) → CC=NC(C)=O + OCCl; broken C-C in CC(=O)N=CCO 377.0, C-Cl in CCl (chloromethane) 349.7; formed C-C in CC=NC(C)=O 388.5, C-Cl in OCCl 348.1; ΔH 726.7 - 736.6 = -9.9 kJ/mol